Calculated bonds broken and formed (gas phase, 298.15 K, bond dissociation enthalpies in kJ/mol, machine-learned potential, ±2 kJ/mol)

COC(=O)c1ncon1 + hydrogen chloride (Cl) -> COC(=O)c1noc(Cl)n1 + hydrogen ([H][H]); broken C-H in COC(=O)c1ncon1 501.3, Cl-H in hydrogen chloride (Cl) 431.1; formed C-Cl in COC(=O)c1noc(Cl)n1 416.0, H-H in hydrogen ([H][H]) 435.4; ΔH 932.4 - 851.4 = 81.0 kJ/mol